## Bond dissociation enthalpies of COC(=O)C(C)(C)CSC (computed, isolated molecules, 298.15 K, machine-learned potential, ±2 kJ/mol)

bond,radicals formed,bond dissociation enthalpy (kJ/mol)
C-O,methyl radical ([CH3]) + CSCC(C)(C)C([O])=O,364.2
C-O,methoxy radical (C[O]) + CSCC(C)(C)[C]=O,417.6
C-C,CO[C]=O + CSC[C](C)C,371.5
C-C,COC(=O)[C](C)CSC + methyl radical ([CH3]),329.2
C-C,COC(=O)[C](C)C + [CH2]SC,300.9
C-S,[CH2]C(C)(C)C(=O)OC + C[S],307.4
C-S,COC(=O)C(C)(C)C[S] + methyl radical ([CH3]),305.1
C-H,[CH2]OC(=O)C(C)(C)CSC + hydrogen atom ([H]),415.5
C-H,[CH2]C(C)(CSC)C(=O)OC + hydrogen atom ([H]),428.0
C-H,COC(=O)C(C)(C)[CH]SC + hydrogen atom ([H]),390.5
C-H,[CH2]SCC(C)(C)C(=O)OC + hydrogen atom ([H]),391.4